# Reaction energies, computed (isolated molecules, 298.15 K, from a machine-learned potential, ±0.02 eV)

reaction: type; heat of reaction (eV); ΔG (eV)
OCCB(O)O + Cl (hydrogen chloride) = OB(O)CCCl + O (water): reverse of the exchange of chlorine for hydroxyl; -0.191; -0.224
NC(Cl)NC(=O)CS + Cl (hydrogen chloride) = NCNC(=O)CS + ClCl (chlorine): reverse of the chlorination of a saturated carbon; 1.349; 1.331
OB(O)c1ncc(Cl)[nH]1 + Cl (hydrogen chloride) = OB(O)c1ncc[nH]1 + ClCl (chlorine): reverse of the chlorination of the aromatic ring; 1.120; 1.105